Calculated electron affinities of radicals (isolated molecules, 298.15 K, machine-learned potential, ±0.5 kcal/mol)

radical: anion, electron affinity (kcal/mol)
- [C]#Cc1ccnc(O)n1: [C-]#Cc1ccnc(O)n1, 88.7
- C#Cc1ccnc([O])n1: C#Cc1ccnc([O-])n1, 79.3
- [C]#Cc1ccnc(OC(C)=O)n1: [C-]#Cc1ccnc(OC(C)=O)n1, 91.4
- C#Cc1ccnc(OC([CH2])=O)n1: C#Cc1ccnc(OC([CH2-])=O)n1, 53.4
- [C]#Cc1ccnc(S(C)(=O)=O)n1: [C-]#Cc1ccnc(S(C)(=O)=O)n1, 97.9
- C#Cc1ccnc(S([CH2])(=O)=O)n1: C#Cc1ccnc(S([CH2-])(=O)=O)n1, 55.8
- [C]#Cc1ccnc(S)n1: [C-]#Cc1ccnc(S)n1, 89.5
- C#Cc1ccnc([S])n1: C#Cc1ccnc([S-])n1, 66.8